Distorted molecules: calculated positions (Å) and forces (eV/Å, ±0.009); atoms in the order of the SMILES, hydrogens last

C/C(=C/CC(=O)O)OC(F)(F)F

Energy above the relaxed shape: 1.287 eV

19
positions, forces
C 0.853 2.233 0.390 -0.121 -0.129 0.266
C 0.600 0.793 0.106 2.091 2.898 -3.914
C 0.136 -0.161 0.755 -3.639 0.820 10.401
C -0.148 -1.531 0.639 0.107 -2.478 -1.884
C -1.429 -2.044 1.245 -0.182 0.355 0.167
O -2.121 -1.461 2.035 0.043 -0.022 -0.042
O -1.711 -3.286 0.802 0.159 0.093 -0.042
O 1.040 0.297 -1.135 0.657 0.557 -1.587
C 0.673 0.950 -2.251 0.171 -0.191 0.092
F 0.911 0.157 -3.280 -0.026 -0.012 -0.098
F 1.358 2.081 -2.440 0.009 0.084 -0.016
F -0.621 1.272 -2.250 -0.053 0.030 -0.001
H 0.593 2.439 1.424 -0.005 0.008 0.025
H 0.256 2.880 -0.251 -0.007 -0.066 -0.012
H 1.902 2.478 0.229 -0.022 -0.065 -0.004
H -0.198 0.257 1.936 0.924 -1.161 -3.232
H 0.655 -2.156 1.039 0.016 0.019 -0.001
H -0.166 -1.717 -0.432 -0.113 -0.745 -0.154
H -2.528 -3.550 1.241 -0.009 0.006 0.036

C[S@](=O)[C@H]1[C@H]2[C@H](C#N)[C@H]21

Energy above the relaxed shape: 0.768 eV

16
positions, forces
C 0.087 1.633 2.063 -0.323 -0.080 -1.595
S 1.133 0.398 1.137 2.130 3.740 0.089
O 2.464 1.185 0.950 -2.081 -1.874 0.345
C 0.265 0.641 -0.393 -0.721 -2.278 -1.224
C 0.337 -0.461 -1.479 -0.076 1.288 3.201
C -0.256 -1.560 -0.662 0.905 -2.116 -1.076
C -0.752 -2.693 -1.505 2.602 6.117 4.833
N -1.253 -3.447 -2.139 -2.850 -4.871 -3.969
C -0.921 -0.240 -0.687 0.251 0.159 -0.409
H -0.910 1.187 2.133 -0.009 0.390 -0.125
H 0.119 2.661 1.573 -0.038 -1.593 0.374
H 0.494 1.698 3.033 0.609 0.058 1.108
H 0.200 1.623 -0.803 0.242 0.768 0.184
H 0.536 -0.288 -2.480 0.193 -0.144 -1.629
H 0.288 -1.926 0.215 -0.310 0.252 -0.194
H -1.862 -0.005 -1.120 -0.523 0.185 0.089

C[Si](C)(C)/C=N/OC(=O)Cc1ccc(F)cc1

Energy above the relaxed shape: 2.020 eV

33
positions, forces
C -1.265 3.872 -1.336 -0.385 2.043 2.608
Si -0.666 2.143 -1.346 -1.730 -1.435 -0.490
C 0.007 1.763 -3.053 -1.647 -4.323 0.512
C -2.102 0.960 -0.898 1.018 -1.228 -1.073
C 0.671 1.904 -0.081 -1.434 -0.979 1.204
N 0.472 1.126 0.933 -0.252 0.259 -1.391
O 1.662 0.995 1.682 0.598 2.971 -2.319
C 1.612 0.187 2.656 1.655 -4.853 4.531
O 2.601 0.029 3.397 -1.667 1.022 -1.482
C 0.450 -0.823 2.798 0.366 1.886 -3.457
C 0.516 -1.859 1.641 -2.462 1.772 1.685
C 1.641 -2.579 1.436 4.387 0.065 1.684
C 1.790 -3.535 0.497 -4.735 -0.070 -2.093
C 0.510 -3.723 -0.289 5.655 -2.418 -0.202
F 0.670 -4.673 -1.272 -0.599 0.548 0.411
C -0.629 -3.071 -0.143 0.473 1.789 2.302
C -0.617 -2.106 0.909 -2.436 0.827 -0.892
H -2.045 4.132 -2.037 0.168 -0.144 -0.741
H -0.382 4.577 -1.429 -1.152 -0.526 0.032
H -1.842 4.150 -0.329 1.582 -0.686 -1.706
H -0.773 1.904 -3.808 0.107 0.120 0.153
H 0.357 0.619 -3.183 -0.785 2.480 0.483
H 0.814 2.335 -3.274 2.468 1.835 -0.830
H -2.963 1.019 -1.557 -0.073 0.483 -0.252
H -1.794 -0.128 -1.027 -0.078 1.288 0.488
H -2.460 1.127 0.097 -0.065 -0.030 0.682
H 1.563 2.434 -0.179 1.856 0.580 -0.048
H 0.485 -1.230 3.741 0.260 -1.006 1.995
H -0.429 -0.216 2.659 -0.702 -0.251 0.115
H 2.543 -2.314 2.077 -1.188 -0.392 -0.761
H 2.643 -4.124 0.282 0.537 -0.320 -0.109
H -1.439 -3.254 -0.752 -1.612 -0.301 -1.072
H -1.589 -1.495 1.043 1.872 -1.008 0.037

C=C(C)[C@H]1C(=O)OC[C@@H]1O

Energy above the relaxed shape: 0.170 eV

20
positions, forces
C 1.706 0.385 1.670 -0.827 -0.352 -0.376
C 0.504 0.511 1.092 -0.243 0.616 -0.020
C -0.334 1.757 1.236 0.369 1.002 -0.877
C -0.025 -0.560 0.201 0.908 -0.424 -1.092
C -1.473 -0.882 0.319 -0.891 -0.352 0.234
O -2.144 -0.824 1.305 -0.178 -0.026 -0.040
O -1.995 -1.277 -0.891 0.456 0.258 0.323
C -0.951 -1.263 -1.874 0.617 -0.504 0.583
C 0.097 -0.325 -1.326 -0.199 2.094 0.455
O 1.361 -0.605 -1.860 0.544 0.338 0.247
H 2.088 1.150 2.298 0.351 0.527 0.355
H 2.256 -0.530 1.575 0.278 -0.249 -0.022
H -1.282 1.585 1.721 -0.229 -0.324 0.192
H 0.204 2.528 1.806 -0.131 -0.311 -0.168
H -0.588 2.224 0.236 0.343 -0.593 0.895
H 0.569 -1.470 0.358 -0.289 -0.121 0.164
H -0.493 -2.252 -1.952 -0.178 -0.061 -0.054
H -1.349 -0.971 -2.819 -0.371 0.204 -0.530
H -0.205 0.759 -1.529 0.342 -1.237 0.079
H 2.019 -0.017 -1.436 -0.674 -0.484 -0.347